**Electron affinities of radicals (computed, isolated molecules, 298.15 K, from a machine-learned potential, ±0.02 eV)**

| radical | anion | electron affinity (eV) |
| --- | --- | --- |
| CS(=O)(=O)[CH]OCO | CS(=O)(=O)[CH-]OCO | 2.120 |
| [CH2]S(=O)(=O)COCO | [CH2-]S(=O)(=O)COCO | 2.629 |
| CS(=O)(=O)COC[O] | CS(=O)(=O)COC[O-] | 3.137 |
| [C]#CCOc1nncs1 | [C-]#CCOc1nncs1 | 3.653 |